## Computed tautomers (isolated molecules, 298.15 K, ±0.6 kcal/mol)

tautomer A	tautomer B	ΔH (A to B) (kcal/mol)	ΔG (A to B) (kcal/mol)
OC=C(C=CC(F)(F)F)B(O)O	O=CC(C=CC(F)(F)F)B(O)O	1.4	0.8
OC=C(C=CC(F)(F)F)C1CCC1	O=CC(C=CC(F)(F)F)C1CCC1	-2.5	-3.5